Computed effects of one substituent (gas phase, 298.15 K, machine-learned potential, ±0.5 kcal/mol)

**Bond dissociation enthalpy**

substituent: molecule, product, bond dissociation enthalpy (kcal/mol)
dimethylamino: CN(C)C(C=O)NC(=O)c1ccccc1, CN(C)C(C=O)[N]C(=O)c1ccccc1 + [H], 108.0
vinyl: C=CC(C=O)NC(=O)c1ccccc1, C=CC(C=O)[N]C(=O)c1ccccc1 + [H], 108.2
isopropyl: CC(C)C(C=O)NC(=O)c1ccccc1, CC(C)C(C=O)[N]C(=O)c1ccccc1 + [H], 108.2
H: O=CCNC(=O)c1ccccc1, O=CC[N]C(=O)c1ccccc1 + [H], 108.7
hydroxymethyl: O=CC(CO)NC(=O)c1ccccc1, O=CC(CO)[N]C(=O)c1ccccc1 + [H], 109.0
acetamido: CC(=O)NC(C=O)NC(=O)c1ccccc1, CC(=O)NC(C=O)[N]C(=O)c1ccccc1 + [H], 109.3
nitro: O=CC(NC(=O)c1ccccc1)[N+](=O)[O-], O=CC([N]C(=O)c1ccccc1)[N+](=O)[O-] + [H], 110.0
acetyl: CC(=O)C(C=O)NC(=O)c1ccccc1, CC(=O)C(C=O)[N]C(=O)c1ccccc1 + [H], 110.3

**Proton affinity**

substituent: molecule, product, proton affinity (kcal/mol)
cyano: N#CC1CCN(N)CC1, N#CC1CC[NH+](N)CC1, 218.8
trifluoromethyl: NN1CCC(C(F)(F)F)CC1, N[NH+]1CCC(C(F)(F)F)CC1, 219.4
fluoro: NN1CCC(F)CC1, N[NH+]1CCC(F)CC1, 222.8
formyl: NN1CCC(C=O)CC1, N[NH+]1CCC(C=O)CC1, 224.7
carboxy: NN1CCC(C(=O)O)CC1, N[NH+]1CCC(C(=O)O)CC1, 226.1
isopropyl: CC(C)C1CCN(N)CC1, CC(C)C1CC[NH+](N)CC1, 228.2
amino: NC1CCN(N)CC1, NC1CC[NH+](N)CC1, 229.3
dimethylamino: CN(C)C1CCN(N)CC1, CN(C)C1CC[NH+](N)CC1, 231.3

fluoro: CC#CCC(=O)N(C)CF, CC#CCC(=[OH+])N(C)CF, 213.7
hydroxy: CC#CCC(=O)N(C)CO, CC#CCC(=[OH+])N(C)CO, 218.7
phenoxy: CC#CCC(=O)N(C)COc1ccccc1, CC#CCC(=[OH+])N(C)COc1ccccc1, 219.4
formyl: CC#CCC(=O)N(C)CC=O, CC#CCC(=[OH+])N(C)CC=O, 221.2
chloromethyl: CC#CCC(=O)N(C)CCCl, CC#CCC(=[OH+])N(C)CCCl, 221.7
H: CC#CCC(=O)N(C)C, CC#CCC(=[OH+])N(C)C, 223.6
2-hydroxyethyl: CC#CCC(=O)N(C)CCCO, CC#CCC(=[OH+])N(C)CCCO, 224.2
cyclobutyl: CC#CCC(=O)N(C)CC1CCC1, CC#CCC(=[OH+])N(C)CC1CCC1, 226.0